# Conformers, computed (gas phase, atoms numbered as in the SMILES, hydrogens last, from a machine-learned potential, ±0.004 eV)

## C#CC[C@H]1C(=O)N[C@@H]1CC(C)=O

| conformer | shape | ΔE (eV) |
| --- | --- | --- |
| 1 | C2-C3-C4-C5 -168°; N7-C8-C9-C10 64°; C8-C9-C10-C11 -180° | 0.000 |
| 2 | C2-C3-C4-C5 -51°; N7-C8-C9-C10 -169°; C8-C9-C10-C11 -176° | 0.055 |
| 3 | C2-C3-C4-C5 77°; N7-C8-C9-C10 -172°; C8-C9-C10-C11 179° | 0.132 |

## C#CC[C@H]1C(=O)N[C@H]1CCl

| conformer | shape | ΔE (eV) |
| --- | --- | --- |
| 1 | C2-C3-C4-C5 -171°; N7-C8-C9-Cl10 -67° | 0.000 |
| 2 | C2-C3-C4-C5 -41°; N7-C8-C9-Cl10 177° | 0.069 |
| 3 | C2-C3-C4-C5 -42°; N7-C8-C9-Cl10 -70° | 0.070 |
| 4 | C2-C3-C4-C5 -171°; N7-C8-C9-Cl10 40° | 0.081 |
| 5 | C2-C3-C4-C5 79°; N7-C8-C9-Cl10 -68° | 0.116 |

18
C#CC[C@H]1C(=O)N[C@H]1CCl conformer 1, 0.000 eV
C -2.6261 0.2684 -1.7745
C -2.0180 0.5100 -0.7623
C -1.2376 0.7921 0.4409
C 0.2428 0.9682 0.1359
C 1.1562 1.0475 1.3720
O 1.2341 1.7687 2.3297
N 1.8599 -0.0524 0.9652
C 1.1036 -0.2696 -0.2664
C 0.4151 -1.6081 -0.3457
Cl 1.6447 -2.9008 -0.4606
H -3.1776 0.0645 -2.6585
H -1.5992 1.7081 0.9089
H -1.3867 -0.0045 1.1713
H 0.3925 1.8092 -0.5384
H 2.6836 -0.5014 1.3306
H 1.6963 -0.1075 -1.1666
H -0.1689 -1.8154 0.5458
H -0.2145 -1.6771 -1.2274

18
C#CC[C@H]1C(=O)N[C@H]1CCl conformer 2, 0.069 eV
C -1.9940 -0.3281 -1.9217
C -1.5226 0.4158 -1.0994
C -0.9639 1.3030 -0.0793
C -0.1306 0.5926 0.9835
C -0.6706 -0.7565 1.4891
O -1.6536 -1.1230 2.0705
N 0.4478 -1.4156 1.0375
C 1.1512 -0.2069 0.5994
C 1.5942 -0.2504 -0.8440
Cl 2.3643 1.3028 -1.2738
H -2.4190 -0.9819 -2.6420
H -0.3642 2.0798 -0.5549
H -1.7920 1.8001 0.4273
H 0.0566 1.2773 1.8086
H 0.7937 -2.3296 1.2799
H 2.0005 0.0524 1.2331
H 2.3414 -1.0251 -0.9942
H 0.7610 -0.4069 -1.5197

18
C#CC[C@H]1C(=O)N[C@H]1CCl conformer 3, 0.070 eV
C -0.7003 1.1102 -2.4621
C -0.8031 1.2404 -1.2689
C -0.9510 1.3778 0.1796
C -0.6856 0.0978 0.9655
C -1.2538 -1.2050 0.3714
O -2.3489 -1.6043 0.0848
N -0.0045 -1.7597 0.3054
C 0.6968 -0.6258 0.9016
C 1.7860 -0.0316 0.0466
Cl 3.1551 -1.1793 -0.0405
H -0.6190 0.9925 -3.5141
H -1.9764 1.6856 0.3881
H -0.3042 2.1789 0.5416
H -1.0120 0.2358 1.9950
H 0.3011 -2.6968 0.1009
H 1.0967 -0.8490 1.8921
H 1.4525 0.1454 -0.9693
H 2.1706 0.8873 0.4823

18
C#CC[C@H]1C(=O)N[C@H]1CCl conformer 4, 0.081 eV
C 3.1165 -0.4308 0.4874
C 1.9829 -0.8395 0.5278
C 0.5929 -1.2933 0.5483
C -0.1911 -0.7322 -0.6269
C -1.7160 -0.9353 -0.6349
O -2.4598 -1.8616 -0.4676
N -1.9209 0.3950 -0.9162
C -0.5245 0.7852 -0.7232
C -0.2350 1.6820 0.4676
Cl -1.1640 1.2476 1.9274
H 4.1215 -0.0897 0.4643
H 0.5609 -2.3817 0.4914
H 0.1302 -1.0102 1.4923
H 0.2424 -1.0856 -1.5620
H -2.7663 0.9365 -0.8370
H -0.0884 1.2687 -1.5993
H 0.8206 1.6351 0.7229
H -0.5020 2.7098 0.2376

## C#CC[C@H]1C(=O)N[C@H]1S

| conformer | shape | ΔE (eV) |
| --- | --- | --- |
| 1 | C2-C3-C4-C5 -37°; N7-C8-S9-H16 56° | 0.000 |
| 2 | C2-C3-C4-C5 -179°; N7-C8-S9-H16 47° | 0.020 |
| 3 | C2-C3-C4-C5 -179°; N7-C8-S9-H16 -81° | 0.046 |
| 4 | C2-C3-C4-C5 79°; N7-C8-S9-H16 -89° | 0.096 |

16
C#CC[C@H]1C(=O)N[C@H]1S conformer 1, 0.000 eV
C 2.5947 0.2360 0.5120
C 1.7147 0.3099 -0.3082
C 0.6386 0.3627 -1.2976
C -0.6723 -0.2481 -0.8189
C -0.5609 -1.4945 0.0784
O -0.1297 -2.6071 -0.0495
N -1.1791 -0.8431 1.1141
C -1.4301 0.3918 0.3872
S -0.8795 1.9359 1.1317
H 3.3759 0.1621 1.2273
H 0.9637 -0.1810 -2.1849
H 0.4649 1.3984 -1.5945
H -1.3312 -0.4124 -1.6700
H -1.4885 -1.1587 2.0186
H -2.4859 0.5614 0.1755
H 0.4049 1.5868 1.2788

16
C#CC[C@H]1C(=O)N[C@H]1S conformer 2, 0.020 eV
C -2.3368 2.0002 0.9944
C -1.4179 1.6266 0.3106
C -0.3211 1.1367 -0.5207
C -0.2659 -0.3788 -0.5548
C 0.8699 -1.0017 -1.3832
O 1.2675 -0.8934 -2.5107
N 1.2828 -1.7520 -0.3113
C 0.3445 -1.1775 0.6411
S 1.0769 -0.3101 2.0434
H -3.1394 2.3405 1.5997
H -0.4479 1.4904 -1.5449
H 0.6224 1.5479 -0.1604
H -1.2336 -0.7843 -0.8468
H 2.0806 -2.3513 -0.1752
H -0.3369 -1.8993 1.0880
H 1.9552 0.4059 1.3310

16
C#CC[C@H]1C(=O)N[C@H]1S conformer 3, 0.046 eV
C -1.5989 -1.3907 -2.4603
C -1.3936 -0.5329 -1.6398
C -1.1049 0.5050 -0.6532
C 0.3724 0.5718 -0.2993
C 0.7404 1.6311 0.7531
O 0.5556 2.8103 0.8774
N 1.3623 0.6893 1.5324
C 0.9864 -0.4510 0.7049
S -0.2108 -1.6115 1.4144
H -1.7898 -2.1471 -3.1800
H -1.3934 1.4798 -1.0493
H -1.7053 0.3438 0.2440
H 0.9755 0.6623 -1.2005
H 1.6839 0.7331 2.4856
H 1.8350 -1.0112 0.3243
H 0.6851 -2.2821 2.1463

16
C#CC[C@H]1C(=O)N[C@H]1S conformer 4, 0.096 eV
C 3.0797 -0.1485 -1.5891
C 2.0481 -0.4833 -1.0661
C 0.8033 -0.8720 -0.4093
C 0.2108 0.2813 0.3898
C -0.5446 1.3479 -0.4281
O -0.2890 2.0715 -1.3483
N -1.6869 1.1429 0.3084
C -1.1531 0.0542 1.1096
S -1.8743 -1.5896 0.8490
H 3.9805 0.1501 -2.0642
H 0.0891 -1.2137 -1.1608
H 0.9948 -1.7139 0.2580
H 0.9593 0.7147 1.0502
H -2.6329 1.4555 0.1635
H -1.1428 0.2584 2.1764
H -2.8420 -1.4555 1.7611

## C#CC[C@H]1C(=O)N[C@@H]1S

| conformer | shape | ΔE (eV) |
| --- | --- | --- |
| 1 | C2-C3-C4-C5 -53°; N7-C8-S9-H16 -56° | 0.000 |
| 2 | C2-C3-C4-C5 -168°; N7-C8-S9-H16 -56° | 0.017 |
| 3 | C2-C3-C4-C5 -55°; N7-C8-S9-H16 87° | 0.032 |
| 4 | C2-C3-C4-C5 -166°; N7-C8-S9-H16 173° | 0.046 |
| 5 | C2-C3-C4-C5 -170°; N7-C8-S9-H16 84° | 0.046 |

16
C#CC[C@H]1C(=O)N[C@@H]1S conformer 1, 0.000 eV
C -2.5708 -0.5369 -1.1355
C -1.5055 -1.0044 -0.8224
C -0.1979 -1.5203 -0.4217
C 0.7391 -0.4212 0.0586
C 0.9344 0.7619 -0.9063
O 1.2933 0.8861 -2.0448
N 0.5035 1.6485 0.0462
C 0.1763 0.6383 1.0424
S 0.9298 0.8128 2.6689
H -3.5110 -0.1414 -1.4299
H 0.2672 -2.0238 -1.2701
H -0.3265 -2.2640 0.3658
H 1.6833 -0.8447 0.3954
H 0.2833 2.6297 0.0000
H -0.8935 0.5319 1.2220
H 2.1948 0.8476 2.2311

16
C#CC[C@H]1C(=O)N[C@@H]1S conformer 2, 0.017 eV
C 1.1277 -0.3281 2.9741
C 0.6790 0.3380 2.0760
C 0.1300 1.0999 0.9566
C -0.5541 0.1951 -0.0561
C -0.9054 0.8803 -1.3878
O -1.6009 1.8005 -1.7215
N -0.0645 0.0437 -2.0739
C 0.3657 -0.7188 -0.9094
S 0.0511 -2.4924 -0.9391
H 1.5206 -0.9065 3.7727
H 0.9310 1.6577 0.4668
H -0.5901 1.8335 1.3197
H -1.3886 -0.3408 0.3909
H 0.1420 -0.0558 -3.0541
H 1.4259 -0.6166 -0.6781
H -1.2693 -2.3896 -1.1369

16
C#CC[C@H]1C(=O)N[C@@H]1S conformer 3, 0.032 eV
C 2.8072 -0.0709 -0.1555
C 1.7917 -0.6126 -0.5119
C 0.5352 -1.2390 -0.9186
C -0.6714 -0.6478 -0.2044
C -0.6213 -0.6400 1.3344
O -0.4952 -1.4731 2.1887
N -0.7640 0.7210 1.3590
C -0.7704 0.8952 -0.0860
S -2.2699 1.5631 -0.8415
H 3.7134 0.3849 0.1570
H 0.4106 -1.1378 -1.9974
H 0.5752 -2.3060 -0.6956
H -1.5925 -1.0987 -0.5733
H -0.7990 1.3821 2.1168
H 0.1004 1.4250 -0.4637
H -1.9502 2.8546 -0.7080

16
C#CC[C@H]1C(=O)N[C@@H]1S conformer 4, 0.046 eV
C 1.8286 -0.2606 2.4405
C 1.6453 -0.3487 1.2525
C 1.3662 -0.4319 -0.1801
C 0.1794 0.4403 -0.5571
C -0.4045 0.1770 -1.9551
O 0.0057 0.2165 -3.0818
N -1.6122 -0.1862 -1.4117
C -1.2049 -0.0196 -0.0268
S -2.2352 1.1993 0.8311
H 2.0117 -0.1884 3.4839
H 1.1650 -1.4701 -0.4522
H 2.2396 -0.1182 -0.7515
H 0.3736 1.4921 -0.3613
H -2.4637 -0.5307 -1.8235
H -1.1759 -0.9435 0.5480
H -1.7187 0.9727 2.0450

## C#CC[C@H]1C(=O)N[C@@H]1S(C)(=O)=O

| conformer | shape | ΔE (eV) |
| --- | --- | --- |
| 1 | C2-C3-C4-C5 -168°; N7-C8-S9-C10 179° | 0.000 |
| 2 | C2-C3-C4-C5 -53°; N7-C8-S9-C10 65° | 0.035 |
| 3 | C2-C3-C4-C5 -56°; N7-C8-S9-C10 177° | 0.050 |
| 4 | C2-C3-C4-C5 -169°; N7-C8-S9-C10 -60° | 0.053 |

## C#CC[C@H]1C(=O)N[C@H]1c1ccc(C#N)cc1

| conformer | shape | ΔE (eV) |
| --- | --- | --- |
| 1 | C2-C3-C4-C5 -178°; N7-C8-C9-C10 19° | 0.000 |
| 2 | C2-C3-C4-C5 -176°; N7-C8-C9-C10 22° | 0.000 |
| 3 | C2-C3-C4-C5 -39°; N7-C8-C9-C10 2° | 0.084 |
| 4 | C2-C3-C4-C5 78°; N7-C8-C9-C10 15° | 0.085 |